Bond strengths, computed (gas phase, 298.15 K, from a machine-learned potential, ±0.4 kcal/mol)

**CNC(=O)NCN**

| bond | radicals formed | bond dissociation enthalpy (kcal/mol) |
| --- | --- | --- |
| N-H | CNC(=O)[N]CN + [H] (hydrogen atom) | 102.5 |
| N-H | CNC(=O)NC[NH] + [H] (hydrogen atom) | 102.3 |
| N-H | C[N]C(=O)NCN + [H] (hydrogen atom) | 101.3 |
| C-N | CN[C]=O + [NH]CN | 94.3 |
| C-H | [CH2]NC(=O)NCN + [H] (hydrogen atom) | 94.0 |
| C-N | C[NH] + NCN[C]=O | 94.0 |
| C-H | CNC(=O)N[CH]N + [H] (hydrogen atom) | 92.3 |
| C-N | [CH3] (methyl radical) + [NH]C(=O)NCN | 89.3 |
| C-N | CNC([NH])=O + [CH2]N | 87.0 |
| C-N | [CH2]NC(=O)NC + [NH2] (amino radical) | 83.4 |

**OB(O)C(Br)COC(F)(F)F**

| bond | radicals formed | bond dissociation enthalpy (kcal/mol) |
| --- | --- | --- |
| B-O | [OH] (hydroxyl radical) + O[B]C(Br)COC(F)(F)F | 149.3 |
| C-F | OB(O)C(Br)CO[C](F)F + [F] (fluorine atom) | 130.1 |
| O-H | [O]B(O)C(Br)COC(F)(F)F + [H] (hydrogen atom) | 117.3 |
| C-O | [O]CC(Br)B(O)O + F[C](F)F | 104.7 |
| C-B | O[B]O + FC(F)(F)OC[CH]Br | 104.3 |
| C-O | [CH2]C(Br)B(O)O + [O]C(F)(F)F | 96.2 |
| C-H | OB(O)C(Br)[CH]OC(F)(F)F + [H] (hydrogen atom) | 95.5 |
| C-H | OB(O)[C](Br)COC(F)(F)F + [H] (hydrogen atom) | 92.5 |
| C-C | OB(O)[CH]Br + [CH2]OC(F)(F)F | 83.0 |
| C-Br | OB(O)[CH]COC(F)(F)F + [Br] (bromine atom) | 66.0 |

**CSC1=NCCO1**

| bond | radicals formed | bond dissociation enthalpy (kcal/mol) |
| --- | --- | --- |
| C-H | [CH2]SC1=NCCO1 + [H] (hydrogen atom) | 96.2 |
| C-H | CSC1=NC[CH]O1 + [H] (hydrogen atom) | 95.6 |
| C-S | C[S] + [C]1=NCCO1 | 91.2 |
| C-H | CSC1=N[CH]CO1 + [H] (hydrogen atom) | 88.0 |
| C-S | [CH3] (methyl radical) + [S]C1=NCCO1 | 76.2 |

**C=CN1CCNCC1**

| bond | radicals formed | bond dissociation enthalpy (kcal/mol) |
| --- | --- | --- |
| C-H | [CH]=CN1CCNCC1 + [H] (hydrogen atom) | 112.4 |
| C-H | C=[C]N1CCNCC1 + [H] (hydrogen atom) | 107.1 |
| C-N | [CH]=C (vinyl radical) + C1CNCC[N]1 | 96.3 |
| N-H | C=CN1CC[N]CC1 + [H] (hydrogen atom) | 95.7 |
| C-H | C=CN1C[CH]NCC1 + [H] (hydrogen atom) | 93.0 |
| C-H | C=CN1[CH]CNCC1 + [H] (hydrogen atom) | 93.0 |

**CCCC=CS**

| bond | radicals formed | bond dissociation enthalpy (kcal/mol) |
| --- | --- | --- |
| C-H | CCC[C]=CS + [H] (hydrogen atom) | 107.6 |
| C-H | CCCC=[C]S + [H] (hydrogen atom) | 104.8 |
| C-H | [CH2]CCC=CS + [H] (hydrogen atom) | 101.6 |
| C-C | [CH2]CC + [CH]=CS | 101.0 |
| C-H | C[CH]CC=CS + [H] (hydrogen atom) | 98.8 |
| C-C | [CH3] (methyl radical) + [CH2]CC=CS | 90.0 |
| C-S | [CH]=CCCC + [SH] (sulfanyl radical) | 86.9 |
| C-H | CC[CH]C=CS + [H] (hydrogen atom) | 83.3 |
| S-H | CCCC=C[S] + [H] (hydrogen atom) | 79.5 |
| C-C | [CH2]C (ethyl radical) + [CH2]C=CS | 71.8 |

**CP(C)C=CC#N**

| bond | radicals formed | bond dissociation enthalpy (kcal/mol) |
| --- | --- | --- |
| C-C | [CH]=CP(C)C + [C]#N | 130.3 |
| C-H | CP(C)[C]=CC#N + [H] (hydrogen atom) | 103.0 |
| C-H | CP(C)C=[C]C#N + [H] (hydrogen atom) | 102.9 |
| C-H | [CH2]P(C)C=CC#N + [H] (hydrogen atom) | 98.3 |
| C-P | C[P]C + [CH]=CC#N | 86.8 |
| C-P | [CH3] (methyl radical) + C[P]C=CC#N | 69.1 |